Calculated positions (Å), a relaxed molecule. Atoms in no particular order

17
C6H8O2S
S 0.760 0.346 1.857
O -0.932 -0.746 -3.140
C -1.888 0.344 0.117
H 3.056 0.907 2.324
H 2.251 0.071 3.662
C -1.591 -0.528 -2.154
C 2.389 0.090 2.584
H -2.944 0.146 0.022
H -1.544 0.814 1.025
H 0.863 0.227 -1.865
C -1.048 0.040 -0.887
H 2.273 0.472 0.001
H 2.806 -0.859 2.260
C 0.398 0.229 -0.889
C 1.210 0.353 0.175
O -2.916 -0.777 -2.112
H -3.139 -1.129 -2.983

SMILES: C=C(/C=C\SC)C(=O)O